## Computed isomers (isolated molecules, 298.15 K)

### C7H13NO3 (±0.2 kcal/mol)

isomer: relative enthalpy (kcal/mol)
- CN(C)[C@@H]1CO[C@H](C(=O)O)C1: 0.0
- CN(C)[C@@H]1CO[C@@H](C(=O)O)C1: 1.6

### C5H9BO3 (±0.19 kcal/mol)

- C/C=C/C(=O)CB(O)O: 0.0
- C/C=C\C(=O)CB(O)O: 2.7

### C9H16N4O5S3 (±0.3 kcal/mol)

- NS(=O)(=O)C(=O)N1CSCC[C@@H]1NC(=O)N[C@H]1CSCO1: 0.0
- NS(=O)(=O)C(=O)N1CSCC[C@@H]1NC(=O)N[C@@H]1CSCO1: 1.5

### C9H14N4O3 (±0.3 kcal/mol)

- Nc1ncnc(OCCCCO)c1/C=N/O: 0.0
- Nc1ncnc(OCCCCO)c1/C=N\O: 4.6

### C8H9O5P (±0.2 kcal/mol)

- O=P(O)(O)O/C=C\Oc1ccccc1: 0.0
- O=P(O)(O)O/C=C/Oc1ccccc1: 2.5

### C5H5Br (±0.16 kcal/mol)

- CC#C/C=C\Br: 0.0
- CC#C/C=C/Br: 0.5

### C9H10O4 (±0.6 kcal/mol)

- O=C(O)c1cc(CO)cc(CO)c1: 0.0
- O=C(O)c1oc(C2CC2)cc1CO: 28.7
- C=Cc1cc(OC(C)=O)c(CO)o1: 31.5

### C5H11ClO2Si (±0.4 kcal/mol)

- CC(=O)OCC[C@@H]([SiH3])Cl: 0.0
- C[C@@H](C[SiH3])OC(=O)CCl: 1.4
- COC(=O)CC[C@@H]([SiH3])Cl: 1.9